## Bond lengths and angles (calculated, gas phase, atoms numbered as in the SMILES, hydrogens last)

### N#CC[C@@](N)(C#N)CCN

| bond | length (Å) |
| --- | --- |
| N1#C2 | 1.156 |
| C2-C3 | 1.462 |
| C3-C4 | 1.540 |
| C4-N5 | 1.451 |
| C4-C6 | 1.487 |
| C6#N7 | 1.157 |
| C4-C8 | 1.536 |
| C8-C9 | 1.523 |
| C9-N10 | 1.464 |

| angle | value (degrees) |
| --- | --- |
| N1-C2-C3 | 177.9 |
| C2-C3-C4 | 111.8 |
| C3-C4-N5 | 108.5 |
| C3-C4-C6 | 108.4 |
| C3-C4-C8 | 108.2 |
| N5-C4-C6 | 113.0 |
| N5-C4-C8 | 110.1 |
| C6-C4-C8 | 108.6 |
| C4-C6-N7 | 178.7 |
| C4-C8-C9 | 115.5 |
| C8-C9-N10 | 111.6 |

### FC(F)Cc1nnnn1CC(F)(F)Br

| bond | length (Å) |
| --- | --- |
| F1-C2 | 1.351 |
| C2-F3 | 1.365 |
| C2-C4 | 1.511 |
| C4-C5 | 1.486 |
| C5:N6 | 1.313 |
| N6:N7 | 1.360 |
| N7:N8 | 1.285 |
| N8:N9 | 1.351 |
| N9-C10 | 1.442 |
| C10-C11 | 1.519 |
| C11-F12 | 1.345 |
| C11-F13 | 1.332 |
| C11-Br14 | 1.930 |
| N9:C5 | 1.347 |

| angle | value (degrees) |
| --- | --- |
| F1-C2-F3 | 107.1 |
| F1-C2-C4 | 109.5 |
| F3-C2-C4 | 109.4 |
| C2-C4-C5 | 110.9 |
| C4-C5-N6 | 125.0 |
| C4-C5-N9 | 126.6 |
| N6-C5-N9 | 108.3 |
| C5-N6-N7 | 106.0 |
| N6-N7-N8 | 111.0 |
| N7-N8-N9 | 106.5 |
| N8-N9-C10 | 120.4 |
| N8-N9-C5 | 108.1 |
| C10-N9-C5 | 131.6 |
| N9-C10-C11 | 111.1 |

### N#Cc1ccc(CC(=O)NCCO)cc1

| bond | length (Å) |
| --- | --- |
| N1#C2 | 1.158 |
| C2-C3 | 1.434 |
| C3:C4 | 1.394 |
| C4:C5 | 1.389 |
| C5:C6 | 1.393 |
| C6-C7 | 1.509 |
| C7-C8 | 1.517 |
| C8=O9 | 1.225 |
| C8-N10 | 1.348 |
| N10-C11 | 1.460 |
| C11-C12 | 1.524 |
| C12-O13 | 1.406 |
| C6:C14 | 1.397 |
| C14:C15 | 1.386 |
| C15:C3 | 1.397 |

| angle | value (degrees) |
| --- | --- |
| N1-C2-C3 | 179.8 |
| C2-C3-C4 | 119.9 |
| C2-C3-C15 | 120.0 |
| C4-C3-C15 | 120.1 |
| C3-C4-C5 | 119.5 |
| C4-C5-C6 | 120.8 |
| C5-C6-C7 | 120.5 |
| C5-C6-C14 | 119.2 |
| C7-C6-C14 | 120.3 |
| C6-C7-C8 | 110.5 |
| C7-C8-O9 | 121.2 |
| C7-C8-N10 | 115.9 |
| O9-C8-N10 | 122.9 |
| C8-N10-C11 | 123.2 |

### C1CC1[C@@H]1C[N@@]1[C@@H]1CO1

| bond | length (Å) |
| --- | --- |
| C1-C2 | 1.504 |
| C2-C3 | 1.500 |
| C3-C4 | 1.490 |
| C4-C5 | 1.481 |
| C5-N6 | 1.467 |
| N6-C7 | 1.426 |
| C7-C8 | 1.457 |
| C8-O9 | 1.439 |
| C3-C1 | 1.502 |
| N6-C4 | 1.463 |
| O9-C7 | 1.410 |

| angle | value (degrees) |
| --- | --- |
| C2-C1-C3 | 59.8 |
| C1-C2-C3 | 60.0 |
| C2-C3-C4 | 119.7 |
| C2-C3-C1 | 60.1 |
| C4-C3-C1 | 118.6 |
| C3-C4-C5 | 122.8 |
| C3-C4-N6 | 116.3 |
| C5-C4-N6 | 59.8 |
| C4-C5-N6 | 59.5 |
| C5-N6-C7 | 114.2 |
| C5-N6-C4 | 60.7 |
| C7-N6-C4 | 114.1 |
| N6-C7-C8 | 118.8 |
| N6-C7-O9 | 114.7 |

### C1CC1[C@@H]1C[N@]1[C@@H]1CO1

| bond | length (Å) |
| --- | --- |
| C1-C2 | 1.503 |
| C2-C3 | 1.505 |
| C3-C4 | 1.487 |
| C4-C5 | 1.485 |
| C5-N6 | 1.462 |
| N6-C7 | 1.419 |
| C7-C8 | 1.454 |
| C8-O9 | 1.439 |
| C3-C1 | 1.503 |
| N6-C4 | 1.468 |
| O9-C7 | 1.436 |

| angle | value (degrees) |
| --- | --- |
| C2-C1-C3 | 60.1 |
| C1-C2-C3 | 59.9 |
| C2-C3-C4 | 118.2 |
| C2-C3-C1 | 59.9 |
| C4-C3-C1 | 117.9 |
| C3-C4-C5 | 121.1 |
| C3-C4-N6 | 121.2 |
| C5-C4-N6 | 59.4 |
| C4-C5-N6 | 59.7 |
| C5-N6-C7 | 117.6 |
| C5-N6-C4 | 60.9 |
| C7-N6-C4 | 117.8 |
| N6-C7-C8 | 120.8 |
| N6-C7-O9 | 120.5 |